## Electron affinities of radicals (computed, isolated molecules, 298.15 K, ±0.5 kcal/mol)

radical: anion | electron affinity (kcal/mol)
- NC(=O)[N]CF: NC(=O)[N-]CF | 66.2
- [NH]C(=O)NCF: [NH-]C(=O)NCF | 68.3
- C#CC1=Cc2cccc(CO)c2[N]1: C#Cc1cc2cccc(CO)c2[n-]1 | 71.8
- [C]#Cc1cc2cccc(CO)c2[nH]1: [C-]#Cc1cc2cccc(CO)c2[nH]1 | 72.7